# Geometry, calculated (isolated molecules, Å, at the energy minimum)

## O=C(CBr)c1cccc(Cc2ccccc2)c1, C15H13BrO

Rotational constants (GHz): 0.423, 0.283, 0.198

30
O=C(CBr)c1cccc(Cc2ccccc2)c1 C15H13BrO
O 0.5415 -4.1756 1.2539
C 0.1679 -3.1370 0.7496
C -1.3015 -2.9684 0.4200
Br -1.5559 -3.1045 -1.5033
C 1.1088 -2.0175 0.4701
C 2.4574 -2.1933 0.7830
C 3.3516 -1.1569 0.5645
C 2.9055 0.0521 0.0372
C 1.5628 0.2422 -0.2842
C 1.0974 1.5495 -0.8926
C -0.3365 1.8780 -0.5754
C -1.3490 1.6276 -1.4987
C -2.6813 1.8753 -1.1791
C -3.0143 2.3802 0.0718
C -2.0093 2.6373 1.0004
C -0.6818 2.3853 0.6780
C 0.6718 -0.8046 -0.0611
H -1.7008 -2.0041 0.7176
H -1.8582 -3.7826 0.8667
H 2.7773 -3.1367 1.2007
H 4.3965 -1.2832 0.8102
H 3.6091 0.8593 -0.1241
H 1.7490 2.3502 -0.5388
H 1.2229 1.4990 -1.9767
H -1.0937 1.2306 -2.4730
H -3.4548 1.6728 -1.9064
H -4.0475 2.5745 0.3219
H -2.2612 3.0334 1.9742
H 0.0964 2.5787 1.4057
H -0.3701 -0.6616 -0.3121

## O=C(CC(F)(F)F)c1cccc(C2CC2)c1, C12H11F3O

Rotational constants (GHz): 1.177, 0.234, 0.206

27
O=C(CC(F)(F)F)c1cccc(C2CC2)c1 C12H11F3O
O -1.7942 -0.5036 -1.6151
C -1.5107 -1.0521 -0.5738
C -2.3041 -2.2464 -0.0682
C -3.4389 -2.6566 -0.9702
F -3.0204 -3.0245 -2.1798
F -4.3463 -1.6931 -1.1176
F -4.0734 -3.7152 -0.4355
C -0.3700 -0.5888 0.2689
C -0.0264 -1.2071 1.4722
C 1.0485 -0.7228 2.2065
C 1.7743 0.3682 1.7454
C 1.4437 1.0001 0.5432
C 2.2354 2.1636 0.0800
C 2.4782 2.3840 -1.3930
C 1.5623 3.3014 -0.6483
C 0.3645 0.5059 -0.1847
H -1.6454 -3.1070 0.0466
H -2.7246 -2.0242 0.9123
H -0.5830 -2.0559 1.8420
H 1.3208 -1.1949 3.1396
H 2.6101 0.7390 2.3244
H 3.0468 2.4391 0.7389
H 3.4468 2.7571 -1.6872
H 2.0368 1.6688 -2.0711
H 1.9045 4.3017 -0.4329
H 0.5005 3.2068 -0.8213
H 0.0641 0.9567 -1.1213

## O=C(CC1CC1)c1cccc(C(F)(F)F)c1, C12H11F3O

Rotational constants (GHz): 0.928, 0.261, 0.215

27
O=C(CC1CC1)c1cccc(C(F)(F)F)c1 C12H11F3O
O -1.5746 0.2095 -1.8959
C -0.7870 0.2811 -0.9764
C -0.8120 1.4370 0.0022
C -1.9495 2.3833 -0.2415
C -2.4206 3.2539 0.8874
C -3.2730 2.1099 0.4054
C 0.2536 -0.7830 -0.7933
C 0.2596 -1.8637 -1.6776
C 1.2056 -2.8689 -1.5510
C 2.1610 -2.8062 -0.5409
C 2.1583 -1.7298 0.3366
C 3.1564 -1.6683 1.4548
F 2.6611 -2.1897 2.5870
F 4.2719 -2.3455 1.1700
F 3.5120 -0.4090 1.7343
C 1.2083 -0.7208 0.2185
H 0.1515 1.9530 -0.0619
H -0.8696 1.0344 1.0179
H -1.9853 2.8084 -1.2337
H -1.9276 3.1451 1.8426
H -2.7419 4.2574 0.6560
H -3.3462 1.2372 1.0380
H -4.1664 2.3411 -0.1527
H -0.4873 -1.8907 -2.4578
H 1.2063 -3.7023 -2.2382
H 2.9056 -3.5818 -0.4403
H 1.2300 0.1083 0.9102

## O=C(CC1CC1)c1cccc(F)c1, C11H11FO

Rotational constants (GHz): 2.204, 0.360, 0.319

24
O=C(CC1CC1)c1cccc(F)c1 C11H11FO
O 1.7860 0.0426 -0.8909
C 0.6745 -0.1124 -0.4309
C 0.4460 -0.9243 0.8276
C 1.7234 -1.3881 1.4618
C 1.7220 -1.7422 2.9207
C 2.4151 -0.4931 2.4439
C -0.5165 0.4895 -1.1136
C -1.8191 0.2974 -0.6540
C -2.8899 0.8732 -1.3298
C -2.6724 1.6452 -2.4632
C -1.3687 1.8238 -2.8985
F -1.1575 2.5715 -3.9923
C -0.2879 1.2639 -2.2524
H -0.1276 -0.3196 1.5357
H -0.1950 -1.7726 0.5683
H 2.3657 -1.9729 0.8199
H 2.3366 -2.5684 3.2425
H 0.7952 -1.6277 3.4640
H 3.4935 -0.4793 2.4431
H 1.9485 0.4559 2.6652
H -2.0070 -0.3010 0.2248
H -3.8983 0.7211 -0.9736
H -3.4856 2.1026 -3.0067
H 0.7190 1.4147 -2.6116

## O=C(CC1CC1)c1cccc([N+](=O)[O-])c1, C11H11NO3

Rotational constants (GHz): 1.131, 0.307, 0.247

26
O=C(CC1CC1)c1cccc([N+](=O)[O-])c1 C11H11NO3
O -0.1225 2.1416 -0.9275
C 0.0969 1.0410 -0.4688
C 1.1835 0.8064 0.5586
C 1.8400 2.0756 1.0133
C 2.5484 2.0881 2.3367
C 1.2481 2.8273 2.1664
C -0.7074 -0.1381 -0.9330
C -1.7242 0.0748 -1.8668
C -2.4929 -0.9839 -2.3287
C -2.2581 -2.2746 -1.8666
C -1.2465 -2.4652 -0.9404
N -0.9890 -3.8231 -0.4400
O -1.6796 -4.7282 -0.8816
O -0.1011 -3.9612 0.3883
C -0.4651 -1.4255 -0.4625
H 1.9141 0.1195 0.1189
H 0.7524 0.2780 1.4137
H 2.2682 2.6760 0.2243
H 3.4536 2.6686 2.4232
H 2.5356 1.1784 2.9190
H 0.3694 2.4072 2.6342
H 1.2741 3.9049 2.1364
H -1.8928 1.0830 -2.2164
H -3.2772 -0.8099 -3.0504
H -2.8363 -3.1187 -2.2071
H 0.3081 -1.6419 0.2570

## O=C(CC1CC1)c1ccccc1, C11H12O

Rotational constants (GHz): 2.676, 0.456, 0.405

24
O=C(CC1CC1)c1ccccc1 C11H12O
O 0.4648 1.9504 -0.1053
C 0.2840 0.7516 -0.1656
C 1.1141 -0.2095 0.6633
C 2.0414 0.4907 1.6114
C 1.5389 0.8673 2.9713
C 2.5380 -0.2493 2.8197
C -0.7605 0.1856 -1.0759
C -1.5444 1.0731 -1.8163
C -2.5247 0.5944 -2.6724
C -2.7305 -0.7777 -2.7989
C -1.9521 -1.6673 -2.0683
C -0.9703 -1.1876 -1.2079
H 0.4401 -0.8694 1.2169
H 1.6679 -0.8548 -0.0260
H 2.7260 1.1876 1.1506
H 0.5210 0.6000 3.2163
H 1.8771 1.7986 3.3971
H 3.5504 -0.0702 3.1472
H 2.1869 -1.2606 2.9667
H -1.3659 2.1326 -1.7028
H -3.1288 1.2863 -3.2418
H -3.4949 -1.1509 -3.4658
H -2.1079 -2.7321 -2.1671
H -0.3704 -1.8889 -0.6463